# Calculated vibrations (gas phase, harmonic)

## N/C=C(\CO)C1CC1, C6H11NO

Frequencies (harmonic, cm-1): 65, 72, 171, 196, 219, 273, 367, 395, 419, 441, 558, 573, 674, 779, 817, 836, 904, 916, 940, 982, 1029, 1046, 1076, 1080, 1124, 1138, 1193, 1202, 1218, 1243, 1296, 1367, 1379, 1416, 1432, 1469, 1511, 1514, 1659, 1727, 3030, 3077, 3124, 3140, 3152, 3182, 3228, 3243, 3557, 3680, 3830
Zero-point energy: 4.523 eV
Entropy at 298.15 K (vibrations below 60 cm^-1 counted as 60): 385.5 J/(mol K)
Rotational constants (GHz): 3.144, 1.444, 1.108

## NC/C(=C\B(O)O)C1CC1, C6H12BNO2

Frequencies (harmonic, cm-1): 56, 62, 107, 128, 195, 218, 253, 268, 338, 381, 431, 464, 562, 567, 616, 673, 773, 806, 824, 839, 884, 891, 922, 944, 985, 1021, 1039, 1046, 1078, 1080, 1088, 1135, 1162, 1181, 1203, 1215, 1235, 1299, 1318, 1401, 1417, 1436, 1444, 1470, 1513, 1526, 1647, 1682, 3025, 3080, 3139, 3140, 3142, 3156, 3231, 3247, 3407, 3494, 3581, 3854
Zero-point energy: 5.103 eV
Entropy at 298.15 K (vibrations below 60 cm^-1 counted as 60): 424.3 J/(mol K)
Rotational constants (GHz): 1.974, 0.852, 0.648

## NC/C(=C\C(F)(F)F)C1CC1, C7H10F3N

Frequencies (harmonic, cm-1): 41, 51, 73, 107, 151, 197, 233, 273, 279, 337, 428, 452, 480, 551, 588, 665, 699, 770, 797, 830, 850, 863, 870, 920, 939, 1004, 1050, 1066, 1085, 1097, 1146, 1155, 1166, 1182, 1205, 1221, 1248, 1300, 1329, 1368, 1417, 1440, 1474, 1518, 1526, 1660, 1726, 3048, 3091, 3145, 3156, 3177, 3212, 3234, 3248, 3504, 3592
Zero-point energy: 4.540 eV
Entropy at 298.15 K (vibrations below 60 cm^-1 counted as 60): 440.9 J/(mol K)
Rotational constants (GHz): 1.555, 0.730, 0.581

## NC/C(=C\C=O)C1CC1, C7H11NO

Frequencies (harmonic, cm-1): 56, 75, 129, 153, 196, 257, 277, 306, 340, 407, 481, 631, 718, 794, 811, 829, 852, 875, 907, 926, 955, 1009, 1033, 1049, 1082, 1096, 1108, 1133, 1153, 1206, 1222, 1253, 1345, 1381, 1397, 1420, 1438, 1473, 1495, 1515, 1647, 1659, 1736, 2943, 3056, 3123, 3147, 3154, 3158, 3172, 3237, 3250, 3497, 3588
Zero-point energy: 4.659 eV
Entropy at 298.15 K (vibrations below 60 cm^-1 counted as 60): 402.0 J/(mol K)
Rotational constants (GHz): 2.635, 1.149, 0.896

## NC/C(=C\CCO)C1CC1, C8H15NO

Frequencies (harmonic, cm-1): 51, 63, 92, 137, 171, 188, 222, 258, 307, 336, 392, 459, 499, 527, 670, 713, 724, 794, 828, 846, 881, 890, 912, 948, 952, 1011, 1030, 1051, 1071, 1080, 1084, 1105, 1132, 1134, 1142, 1203, 1214, 1228, 1244, 1278, 1311, 1346, 1365, 1400, 1410, 1441, 1444, 1471, 1487, 1514, 1515, 1522, 1654, 1717, 2994, 3008, 3042, 3086, 3091, 3107, 3125, 3143, 3147, 3154, 3231, 3246, 3496, 3582, 3591
Zero-point energy: 6.107 eV
Entropy at 298.15 K (vibrations below 60 cm^-1 counted as 60): 431.6 J/(mol K)
Rotational constants (GHz): 2.189, 0.805, 0.653

## NC/C(=C/Oc1ccccc1)C1CC1, C12H15NO

Frequencies (harmonic, cm-1): 24, 42, 53, 71, 91, 147, 188, 220, 277, 286, 305, 349, 370, 421, 505, 508, 541, 612, 623, 650, 704, 739, 769, 805, 826, 838, 840, 877, 889, 906, 911, 949, 955, 981, 999, 1017, 1044, 1056, 1080, 1088, 1098, 1107, 1131, 1141, 1171, 1184, 1190, 1204, 1218, 1242, 1277, 1325, 1347, 1354, 1377, 1392, 1437, 1473, 1490, 1491, 1515, 1530, 1639, 1648, 1663, 1722, 3042, 3088, 3141, 3143, 3153, 3155, 3185, 3192, 3204, 3209, 3214, 3230, 3246, 3494, 3581
Zero-point energy: 6.707 eV
Entropy at 298.15 K (vibrations below 60 cm^-1 counted as 60): 485.4 J/(mol K)
Rotational constants (GHz): 1.473, 0.330, 0.306